Computed geometry and vibrations of OCC[C@@H]1CC[C@@H](/C=N\O)CN1, C8H16N2O2 (isolated molecules, Å, at the energy minimum)

Vibrational wavenumbers, cm⁻¹: 54, 69, 98, 133, 166, 198, 231, 244, 280, 317, 375, 412, 418, 460, 471, 510, 564, 588, 672, 784, 807, 824, 858, 881, 893, 908, 916, 941, 971, 1004, 1020, 1051, 1085, 1101, 1114, 1126, 1149, 1171, 1181, 1230, 1248, 1282, 1316, 1325, 1333, 1340, 1358, 1368, 1378, 1382, 1392, 1397, 1408, 1416, 1464, 1482, 1489, 1498, 1500, 1509, 1521, 1705, 2981, 2999, 3010, 3011, 3022, 3050, 3063, 3067, 3075, 3086, 3104, 3121, 3168, 3464, 3649, 3843
Zero-point energy: 653 kJ/mol
Entropy at 298.15 K (vibrations below 60 cm^-1 counted as 60): 450.2 J/(mol K)
Rotational constants (GHz): 2.004, 0.454, 0.422

28
OCC[C@@H]1CC[C@@H](/C=N\O)CN1 C8H16N2O2
H -1.6696 -0.3449 1.3916
H 1.7395 0.4283 -0.4170
H 0.1992 2.0228 0.8796
N -0.4983 -2.6865 2.8373
H -1.9281 -3.4842 1.9577
H -1.5112 1.9399 0.4769
H 1.0118 -1.6991 3.5994
H 1.6795 -1.7937 0.3663
O -1.3996 -2.7085 1.7588
C 0.3213 -1.7096 2.7646
C -0.8014 0.2651 1.6407
H -0.8683 2.4613 -1.8461
H 0.2008 2.0056 -3.9736
C 0.4364 -0.6368 1.7183
C -0.2378 0.7269 -0.7701
C 0.7680 -1.1974 0.3264
C -0.6039 1.3410 0.5782
O 1.3471 0.4532 -3.3876
H 1.3908 -0.1200 -2.6079
H 0.8709 2.3758 -1.5925
H -1.0644 0.0796 -1.0876
H -0.9927 0.7187 2.6142
C -0.0129 1.7811 -1.8445
H -0.7194 0.5852 -3.4811
N 0.9416 -0.1473 -0.6727
H 1.2828 -0.0081 2.0155
C 0.1566 1.2009 -3.2408
H -0.0386 -1.8493 -0.0042